**Tautomers, calculated (gas phase, 298.15 K, ±1.5 kJ/mol)**

tautomer A       tautomer B       ΔH (A to B) (kJ/mol)  ΔG (A to B) (kJ/mol)
CC(=O)CC(F)(F)F  C=C(O)CC(F)(F)F  44.2                  46.0
CC(=O)CC(F)(F)F  CC(O)=CC(F)(F)F  33.2                  35.0